A distorted molecule, calculated positions (Å) and forces (eV/Å, ±0.009). Atoms in the order of the SMILES, hydrogens last

## CSC=C=CO

Energy above the relaxed shape: 0.168 eV

Positions:
C1 0.566 -0.804 1.630
S2 0.734 -2.047 0.338
C3 0.053 -1.145 -0.969
C4 -0.485 0.049 -0.933
C5 -0.984 1.294 -0.882
O6 -0.271 2.411 -1.149
H7 1.029 -1.229 2.545
H8 1.100 0.151 1.401
H9 -0.463 -0.521 1.851
H10 0.047 -1.743 -1.919
H11 -1.985 1.438 -0.606
H12 0.637 2.184 -1.383

Forces:
C1 0.839 0.584 0.847
S2 0.115 0.396 0.679
C3 -0.407 -0.630 -1.617
C4 -0.474 1.541 0.104
C5 1.890 -2.655 -0.264
O6 0.145 0.747 -0.048
H7 -0.331 0.198 -0.573
H8 -0.248 -0.903 -0.107
H9 -0.068 -0.344 -0.192
H10 -0.011 0.636 0.910
H11 -1.122 0.574 0.176
H12 -0.327 -0.141 0.087

Bond to hydrogen, length, relaxed length, force on H away from its neighbour:
C1–H7 1.110 1.087 -0.686
C1–H8 1.118 1.088 -0.868
C1–H9 1.090 1.086 -0.064
C3–H10 1.123 1.083 -1.109
C5–H11 1.048 1.081 1.197
O6–H12 0.965 0.962 -0.296